Geometry (calculated, isolated molecules, Å, at the energy minimum)

26
C9H11F3O3
H 0.4055 1.9795 2.2201
O -2.0973 -0.5721 1.3192
C 0.1920 1.1777 1.5168
H -3.6239 1.4847 0.2946
C -3.1572 0.7635 -1.6370
H 1.8051 -0.8430 0.6568
C 1.9305 0.0836 0.1068
H -2.4563 0.2194 -2.2560
H 4.9922 -0.5720 -1.4333
O 2.9663 -1.1111 -1.7770
F -2.3713 -2.2013 -0.1770
H -4.0498 1.1432 -2.1106
H -1.0159 -0.0306 -0.3701
C 4.0761 -0.8423 -0.9246
H 0.1865 0.2316 2.0600
C 1.1946 1.1542 0.4102
H 1.3059 2.0689 -0.1628
F -0.5167 -2.0815 0.8924
C -1.7081 0.4368 0.3350
C -2.9308 0.9496 -0.3409
O -1.1228 1.4721 1.0283
H 4.1765 -1.5140 -0.0810
C -1.8360 -1.8393 0.9935
C 2.9345 0.0749 -0.9683
H 3.0413 0.9954 -1.5311
F -2.3208 -2.6281 1.9361

Structure: C=C[C@@H](OC/C=C/[C@H]1CO1)OC(F)(F)F

15
C6H8Si
H 2.5141 -2.0132 -4.4230
H -1.2455 -0.5466 0.4796
H -0.6277 1.2492 3.9988
C 0.2931 -1.2031 -1.5891
C 0.5321 -0.2167 -0.7037
C 1.1567 -1.5050 -2.6764
Si -1.3094 1.4051 2.6982
C 1.8763 -1.7795 -3.6074
C -0.1472 1.0568 1.2992
H -1.8252 2.7866 2.6214
H 0.7524 1.6553 1.1784
H 1.4238 0.3901 -0.8075
H -0.5981 -1.8104 -1.4852
C -0.3596 0.0771 0.3995
H -2.4358 0.4545 2.6171

Structure: C#C/C=C/C=C/[SiH3]

40
C13H19F5O2S
H 2.5046 -2.3936 -0.2298
O -2.0025 -1.4478 -0.6317
S 0.6419 -2.7558 1.2103
H -2.0526 0.1300 -1.8606
C 1.8202 -1.3728 -2.7413
C -1.6789 1.6217 1.0157
C -2.1108 -0.0511 -0.7899
H -3.0930 0.2848 -0.4461
C 0.9846 0.6130 2.7786
H -0.9899 2.2125 1.6083
H -2.7316 -1.3433 1.2907
C 0.5383 2.8556 -0.5717
H 0.8456 3.4812 -1.4087
H 2.1560 -0.3625 -2.9811
C 1.9050 -1.7437 0.4031
F -0.1726 0.8092 3.4247
H 2.5505 -1.2781 1.1430
C -1.0042 0.7733 -0.0643
F 1.8124 1.5851 3.1454
F -2.4143 0.8590 1.8697
H -1.2414 2.2424 -1.5837
C -1.9169 -1.8039 0.7283
H 0.1162 1.1872 -1.8548
C -0.5642 -1.3878 1.3223
H 0.2983 -2.3478 -1.5507
H -0.1564 -0.7962 -2.1791
C 1.1254 -0.7156 -0.4153
H 2.6799 -1.9245 -2.3616
H -2.0220 -2.8849 0.7752
F -2.5594 2.4787 0.4256
H 1.5067 -1.8507 -3.6680
H 1.7746 0.1338 -0.6413
F 1.4833 -0.5372 3.2317
H 1.4318 2.4511 -0.1046
C 0.0527 -0.1816 0.5702
H 0.0478 3.5070 0.1501
O 0.8791 0.6769 1.4481
C -0.3958 1.7641 -1.0873
H -0.7203 -1.1456 2.3695
C 0.6717 -1.3423 -1.7389

Structure: CC[C@@H]1CS[C@@H]2COC[C@@](CC)(C(F)F)[C@]12OC(F)(F)F

40
C13H19F5O2S
H 2.4032 -0.2484 0.9110
H -1.0458 4.0067 -0.3065
C -0.3172 1.2129 0.0603
F 1.0578 1.2964 2.0160
H 2.0138 -2.9845 2.2131
C 2.3759 -1.9565 2.1936
C 0.9059 1.7992 0.7561
C -1.4592 3.3089 -1.0298
H 1.8282 1.6331 0.2028
H -2.3563 -1.1130 1.0689
H 0.8076 -3.3183 0.1195
C 1.1734 -0.8874 -2.4741
C -0.0198 -2.6817 0.4271
C -2.5351 -0.5685 0.1336
H 2.4531 -1.7646 0.0492
C -1.5077 1.2816 1.0216
F 1.5731 -2.1198 -2.1502
C -0.5844 2.0724 -1.2096
H -0.4745 -3.1179 1.3135
H -1.3123 0.7068 1.9315
H 3.4569 -1.9848 2.3190
O 0.9362 -0.0950 -1.4252
H -1.0459 1.4409 -1.9652
H 0.0289 -0.9160 1.6461
H -3.4723 -0.9222 -0.2883
H -1.6866 2.3137 1.3096
C -1.4062 -0.8709 -0.8569
H -1.6784 -0.5034 -1.8420
H 0.3794 2.3664 -1.6262
H -1.5333 3.8270 -1.9851
F 0.7572 3.1416 0.9194
H 1.9511 -1.4338 3.0509
O -2.6787 0.8070 0.3963
C 0.4754 -1.2412 0.7058
C 1.9961 -1.2547 0.8961
S -1.2162 -2.6626 -0.9390
C -0.0671 -0.2755 -0.3799
F 2.1604 -0.3226 -3.1625
F 0.1303 -1.0098 -3.2983
H -2.4673 3.0386 -0.7222

Structure: CC[C@@H]1CS[C@H]2COC[C@@](CC)(C(F)F)[C@@]12OC(F)(F)F

15
C4H5N3O3
H -1.3058 0.6109 -0.5388
C -0.4027 0.5187 1.2878
H 2.0099 -2.4124 -0.4818
H 0.8511 -2.7578 -1.7627
O -0.3811 -1.1369 -0.3206
O 1.0838 0.3627 -1.1621
H 2.2829 -1.7431 -2.1051
C -1.8285 2.4400 0.9336
C 0.7813 -0.7782 -0.9753
N -1.0640 -0.0402 0.1998
N -2.6118 2.9864 0.2758
C 1.5305 -2.0062 -1.3708
O 0.4665 -0.0087 1.9227
N -0.9260 1.7633 1.6529
H -0.4861 2.2014 2.4446

Structure: CC(=O)ONC(=O)NC#N